Calculated positions (bohr), a relaxed molecule. Atoms in no particular order

atom  x (bohr)  y (bohr)  z (bohr)
C1    -1.418    -0.894    -0.314
H2    -0.160    -0.857    8.366
C3    0.428     -0.135    6.544
H4    -2.333    -2.261    4.501
H5    -3.341    -0.225    -0.530
C6    1.928     1.691     1.873
H7    2.678     2.213     10.188
H8    -3.989    -3.911    -5.847
H9    4.596     3.997     8.459
O10   -0.302    0.996     -6.502
C11   3.154     2.500     4.048
C12   -1.639    1.055     -8.703
N13   3.711     2.318     8.595
H14   -4.600    -1.281    -10.309
C15   -0.053    -0.037    1.990
H16   4.692     3.842     3.914
N17   -1.121    -3.520    -1.206
C18   -0.788    -0.928    4.364
H19   -1.167    2.557     -9.985
C20   -3.005    -2.250    -6.476
H21   0.273     -4.352    -0.187
C22   -1.164    -1.036    -5.171
C23   -0.016    -1.445    -2.681
C24   -3.314    -0.875    -8.789
H25   2.510     2.434     0.059
C26   2.417     1.597     6.412
H27   2.015     -1.197    -2.605

Bonds of each atom but hydrogen, with their lengths:
C1: H5 2.047, C15 2.812, N17 2.789, C23 2.806
C3: H2 2.046, C18 2.619, C26 2.641
C6: C11 2.625, C15 2.631, H25 2.045
O10: C12 2.576, C22 2.578
C11: C6 2.625, H16 2.046, C26 2.636
C12: O10 2.576, H19 2.030, C24 2.557
N13: H7 1.902, H9 1.903, C26 2.638
C15: C1 2.812, C6 2.631, C18 2.640
N17: C1 2.789, H21 1.917, C23 2.775
C18: C3 2.619, H4 2.045, C15 2.640
C20: H8 2.030, C22 2.562, C24 2.709
C22: O10 2.578, C20 2.562, C23 2.772
C23: C1 2.806, N17 2.775, C22 2.772, H27 2.047
C24: C12 2.557, H14 2.032, C20 2.709
C26: C3 2.641, C11 2.636, N13 2.638

Aromatic bonds: C3:C18, C3:C26, C6:C11, C6:C15, O10:C12, O10:C22, C11:C26, C12:C24, C15:C18, C20:C22, C20:C24

SMILES: Nc1ccc([C@@H]2N[C@H]2c2ccco2)cc1

Atoms in the order of the SMILES: N13, C26, C11, C6, C15, C1, N17, C23, C22, C20, C24, C12, O10, C18, C3